## Computed geometry and vibrations (isolated molecules, Å, at the energy minimum)

### C=C(C)CC#CCCO, C8H12O

21
C8H12O
C 0.039 -1.417 1.357
C 1.214 -0.793 1.427
C 2.337 -1.277 2.294
C 1.533 0.464 0.650
C 0.469 0.940 -0.229
C -0.407 1.349 -0.952
C -1.509 1.727 -1.838
C -2.501 0.574 -1.969
O -1.895 -0.588 -2.497
H -0.761 -1.043 0.734
H -0.144 -2.314 1.932
H 2.065 -2.187 2.822
H 2.610 -0.519 3.031
H 3.229 -1.476 1.697
H 1.795 1.255 1.359
H 2.436 0.287 0.060
H -1.118 1.979 -2.824
H -2.021 2.606 -1.446
H -3.293 0.847 -2.663
H -2.951 0.371 -0.993
H -1.127 -0.784 -1.951

Frequencies (harmonic, cm-1): 27, 45, 64, 109, 178, 186, 230, 328, 351, 373, 392, 417, 418, 489, 584, 703, 759, 849, 871, 920, 944, 950, 980, 1026, 1071, 1079, 1098, 1163, 1213, 1244, 1249, 1257, 1360, 1378, 1386, 1415, 1432, 1445, 1471, 1476, 1490, 1501, 1519, 1712, 2312, 3018, 3021, 3029, 3048, 3051, 3087, 3095, 3112, 3133, 3150, 3241, 3796
Zero-point energy: 4.913 eV
Entropy at 298.15 K (vibrations below 60 cm^-1 counted as 60): 429.3 J/(mol K)
Rotational constants (GHz): 3.423, 0.699, 0.617

### C=C(C)CC#CF, C6H7F

14
C6H7F
C 0.232 1.490 0.200
C -0.196 0.267 0.507
C -0.908 -0.046 1.789
C -0.010 -0.927 -0.398
C 0.685 -0.660 -1.656
C 1.254 -0.444 -2.688
F 1.863 -0.217 -3.793
H 0.077 2.315 0.880
H 0.744 1.689 -0.731
H -1.022 0.843 2.404
H -1.899 -0.458 1.591
H -0.360 -0.796 2.362
H -0.992 -1.355 -0.617
H 0.533 -1.700 0.152

Frequencies (harmonic, cm-1): 62, 96, 181, 230, 304, 338, 355, 399, 412, 504, 701, 801, 857, 922, 950, 982, 1027, 1072, 1248, 1252, 1276, 1388, 1416, 1448, 1474, 1490, 1501, 1714, 2407, 3027, 3030, 3058, 3087, 3133, 3154, 3245
Zero-point energy: 3.009 eV
Entropy at 298.15 K (vibrations below 60 cm^-1 counted as 60): 365.8 J/(mol K)
Rotational constants (GHz): 8.381, 1.111, 0.993